# Conformers (computed, gas phase, atoms numbered as in the SMILES, hydrogens last, ±0.1 kcal/mol)

## NC(=O)[C@H]1CN[C@@]2(NCN[C@H]3CCCC[C@H]4CC[C@@H]43)NCOC[C@@H]12

| conformer | shape | ΔE (kcal/mol) |
| --- | --- | --- |
| 1 | H25-N1-C2-O3 -9°; N1-C2-C4-C5 164°; N6-C7-N8-C9 57°; C7-N8-C9-N10 -71°; N8-C9-N10-C11 176°; N6 on C7 axial; N8 on C7 equatorial; C4 on C24 equatorial; hydrogen bond N6-H···N10 2.21 Å | 0.00 |
| 2 | H25-N1-C2-O3 16°; N1-C2-C4-C5 -33°; N6-C7-N8-C9 -75°; C7-N8-C9-N10 56°; N8-C9-N10-C11 -169°; N6 on C7 equatorial; N8 on C7 axial; C4 on C24 axial; hydrogen bond N1-H···N20 2.27 Å; hydrogen bond N6-H···N10 2.17 Å | 0.52 |
| 3 | H25-N1-C2-O3 176°; N1-C2-C4-C5 -31°; N6-C7-N8-C9 -145°; C7-N8-C9-N10 89°; N8-C9-N10-C11 -177°; hydrogen bond N1-H···N6 2.11 Å | 0.61 |
| 4 | H25-N1-C2-O3 167°; N1-C2-C4-C5 -33°; N6-C7-N8-C9 64°; C7-N8-C9-N10 -61°; N8-C9-N10-C11 158°; hydrogen bond N1-H···N6 2.11 Å; hydrogen bond N6-H···N10 2.12 Å | 4.61 |
| 5 | H25-N1-C2-O3 10°; N1-C2-C4-C5 -34°; N6-C7-N8-C9 -62°; C7-N8-C9-N10 177°; N8-C9-N10-C11 -56°; hydrogen bond N1-H···N6 2.20 Å | 7.45 |

## NC(=O)[C@H]1CN[C@@]2(NCN[C@@H]3CCCC[C@H]4CC[C@H]43)NCOC[C@@H]12

| conformer | shape | ΔE (kcal/mol) |
| --- | --- | --- |
| 1 | H25-N1-C2-O3 7°; N1-C2-C4-C5 161°; N6-C7-N8-C9 66°; C7-N8-C9-N10 -84°; N8-C9-N10-C11 -175°; N6 on C7 axial; N8 on C7 equatorial; C4 on C24 equatorial; hydrogen bond N6-H···N10 2.27 Å | 0.00 |
| 2 | H25-N1-C2-O3 6°; N1-C2-C4-C5 -21°; N6-C7-N8-C9 -106°; C7-N8-C9-N10 70°; N8-C9-N10-C11 -177°; hydrogen bond N1-H···N6 2.21 Å | 1.60 |
| 3 | H25-N1-C2-O3 7°; N1-C2-C4-C5 160°; N6-C7-N8-C9 69°; C7-N8-C9-N10 80°; N8-C9-N10-C11 63°; N6 on C7 axial; N8 on C7 equatorial; C4 on C24 equatorial | 3.76 |
| 4 | H25-N1-C2-O3 -167°; N1-C2-C4-C5 154°; N6-C7-N8-C9 69°; C7-N8-C9-N10 104°; N8-C9-N10-C11 -175°; N6 on C7 equatorial; N8 on C7 axial; C4 on C24 axial; hydrogen bond N20-H···O3 2.27 Å | 4.06 |

## CN(COCc1ccnnc1)[C@H](O)n1nnc([N+](=O)[O-])n1

| conformer | shape | ΔE (kcal/mol) |
| --- | --- | --- |
| 1 | C1-N2-C3-O4 -58°; N2-C3-O4-C5 -164°; C3-O4-C5-C6 178°; O4-C5-C6-C7 3°; C1-N2-C12-O13 -160°; hydrogen bond O13-H···N21 2.14 Å | 0.00 |
| 2 | C1-N2-C3-O4 57°; N2-C3-O4-C5 165°; C3-O4-C5-C6 179°; O4-C5-C6-C7 131°; C1-N2-C12-O13 47° | 0.78 |
| 3 | C1-N2-C3-O4 -69°; N2-C3-O4-C5 -172°; C3-O4-C5-C6 169°; O4-C5-C6-C7 -53°; C1-N2-C12-O13 -65° | 1.30 |
| 4 | C1-N2-C3-O4 175°; N2-C3-O4-C5 157°; C3-O4-C5-C6 -173°; O4-C5-C6-C7 -54°; C1-N2-C12-O13 -159°; hydrogen bond O13-H···O4 1.89 Å | 1.51 |
| 5 | C1-N2-C3-O4 62°; N2-C3-O4-C5 -169°; C3-O4-C5-C6 -65°; O4-C5-C6-C7 124°; C1-N2-C12-O13 50° | 2.04 |